Bond dissociation enthalpies of CCOC1CCCCN1 (computed, gas phase, 298.15 K, ±2 kJ/mol)

{"bond": "C-C", "radicals_formed": "[CH3] (methyl radical) + [CH2]OC1CCCCN1", "bond_dissociation_enthalpy_kj_per_mol": 365.0}
{"bond": "C-O", "radicals_formed": "[CH2]C (ethyl radical) + [O]C1CCCCN1", "bond_dissociation_enthalpy_kj_per_mol": 359.8}
{"bond": "C-O", "radicals_formed": "CC[O] + [CH]1CCCCN1", "bond_dissociation_enthalpy_kj_per_mol": 354.3}
{"bond": "C-H", "radicals_formed": "[CH2]COC1CCCCN1 + [H] (hydrogen atom)", "bond_dissociation_enthalpy_kj_per_mol": 428.8}
{"bond": "C-H", "radicals_formed": "C[CH]OC1CCCCN1 + [H] (hydrogen atom)", "bond_dissociation_enthalpy_kj_per_mol": 396.4}
{"bond": "C-H", "radicals_formed": "CCO[C]1CCCCN1 + [H] (hydrogen atom)", "bond_dissociation_enthalpy_kj_per_mol": 393.0}
{"bond": "C-H", "radicals_formed": "CCOC1[CH]CCCN1 + [H] (hydrogen atom)", "bond_dissociation_enthalpy_kj_per_mol": 423.6}
{"bond": "C-H", "radicals_formed": "CCOC1C[CH]CCN1 + [H] (hydrogen atom)", "bond_dissociation_enthalpy_kj_per_mol": 416.4}
{"bond": "C-H", "radicals_formed": "CCOC1CC[CH]CN1 + [H] (hydrogen atom)", "bond_dissociation_enthalpy_kj_per_mol": 421.6}
{"bond": "C-H", "radicals_formed": "CCOC1CCC[CH]N1 + [H] (hydrogen atom)", "bond_dissociation_enthalpy_kj_per_mol": 395.0}
{"bond": "N-H", "radicals_formed": "CCOC1CCCC[N]1 + [H] (hydrogen atom)", "bond_dissociation_enthalpy_kj_per_mol": 400.5}